Bond strengths of COc1cc(N(C)C)cc(OC(C)=O)n1, computed (isolated molecules, 298.15 K, ±3 kJ/mol):

bond: radicals formed; bond dissociation enthalpy (kJ/mol)
- C-O: methyl radical ([CH3]) + CC(=O)Oc1cc(N(C)C)cc([O])n1; 304.8
- C-N: C[N]c1cc(OC)nc(OC(C)=O)c1 + methyl radical ([CH3]); 317.6
- C-O: COc1cc(N(C)C)cc([O])n1 + acetyl radical (C[C]=O); 320.4
- C-H: [CH2]N(C)c1cc(OC)nc(OC(C)=O)c1 + hydrogen atom ([H]); 381.8
- C-C: COc1cc(N(C)C)cc(O[C]=O)n1 + methyl radical ([CH3]); 383.3
- C-H: [CH2]Oc1cc(N(C)C)cc(OC(C)=O)n1 + hydrogen atom ([H]); 411.9
- C-N: COc1c[c]cc(OC(C)=O)n1 + C[N]C; 411.9
- C-H: [CH2]C(=O)Oc1cc(N(C)C)cc(OC)n1 + hydrogen atom ([H]); 412.6
- C-O: COc1cc(N(C)C)c[c]n1 + CC([O])=O; 415.5
- C-O: methoxy radical (C[O]) + CC(=O)Oc1cc(N(C)C)c[c]n1; 440.2
- C-H: COc1cc(N(C)C)[c]c(OC(C)=O)n1 + hydrogen atom ([H]); 473.4
- C-H: COc1[c]c(N(C)C)cc(OC(C)=O)n1 + hydrogen atom ([H]); 480.3